Calculated positions (Å), relaxed molecules. Atoms in the order of the SMILES, hydrogens last

**CCCCC(N)=O**

Bonds of each atom but hydrogen, with their lengths:
C1: C2 1.522, H8 1.091, H9 1.088, H10 1.090
C2: C1 1.522, C3 1.522, H11 1.091, H12 1.093
C3: C2 1.522, C4 1.521, H13 1.093, H14 1.090
C4: C3 1.521, C5 1.517, H15 1.092, H16 1.092
C5: C4 1.517, N6 1.361, O7 1.215
N6: C5 1.361, H17 1.001, H18 1.003
O7: C5 1.215

Double bond: C5=O7

atom  x (Å)   y (Å)   z (Å)
C1    -1.908  0.558   -1.777
C2    -0.578  0.463   -1.044
C3    -0.455  -0.827  -0.245
C4    0.854   -0.918  0.525
C5    0.911   0.086   1.661
N6    2.152   0.561   1.956
O7    -0.075  0.439   2.276
H8    -2.034  -0.278  -2.466
H9    -1.984  1.480   -2.350
H10   -2.737  0.532   -1.069
H11   -0.471  1.312   -0.367
H12   0.244   0.523   -1.762
H13   -0.533  -1.683  -0.920
H14   -1.279  -0.895  0.465
H15   1.707   -0.778  -0.143
H16   0.960   -1.906  0.978
H17   2.970   0.200   1.506
H18   2.257   1.132   2.774

**C=C(C)Cc1ccccc1**

Bonds of each atom but hydrogen, with their lengths:
C1: C2 1.335, H11 1.082, H12 1.082
C2: C1 1.335, C3 1.499, C4 1.506
C3: C2 1.499, H13 1.092, H14 1.091, H15 1.087
C4: C2 1.506, C5 1.511, H16 1.093, H17 1.091
C5: C4 1.511, C6 1.395, C10 1.393
C6: C5 1.395, C7 1.389, H18 1.083
C7: C6 1.389, C8 1.391, H19 1.082
C8: C7 1.391, C9 1.390, H20 1.081
C9: C8 1.390, C10 1.392, H21 1.080
C10: C5 1.393, C9 1.392, H22 1.082

Double bond: C1=C2
Aromatic bonds: C5:C6, C5:C10, C6:C7, C7:C8, C8:C9, C9:C10

atom  x (Å)   y (Å)   z (Å)
C1    2.202   -1.154  1.706
C2    0.996   -1.249  1.141
C3    -0.254  -1.449  1.943
C4    0.818   -1.154  -0.351
C5    0.001   0.049   -0.762
C6    0.438   1.334   -0.441
C7    -0.300  2.449   -0.818
C8    -1.492  2.295   -1.519
C9    -1.939  1.019   -1.840
C10   -1.195  -0.095  -1.461
H11   3.092   -1.014  1.107
H12   2.327   -1.217  2.779
H13   -0.748  -2.378  1.652
H14   -0.962  -0.640  1.760
H15   -0.040  -1.491  3.008
H16   0.318   -2.056  -0.713
H17   1.798   -1.112  -0.829
H18   1.360   1.457   0.113
H19   0.054   3.439   -0.564
H20   -2.066  3.163   -1.812
H21   -2.863  0.889   -2.384
H22   -1.546  -1.087  -1.713

**c1cc([C@@H]2COOO2)ccn1**

Bonds of each atom but hydrogen, with their lengths:
C1: C2 1.387, N11 1.338, H12 1.082
C2: C1 1.387, C3 1.392, H13 1.081
C3: C2 1.392, C4 1.499, C9 1.388
C4: C3 1.499, C5 1.552, O8 1.428, H14 1.091
C5: C4 1.552, O6 1.415, H15 1.086, H16 1.090
O6: C5 1.415, O7 1.433
O7: O6 1.433, O8 1.443
O8: C4 1.428, O7 1.443
C9: C3 1.388, C10 1.391, H17 1.081
C10: C9 1.391, N11 1.333, H18 1.083
N11: C1 1.338, C10 1.333

Aromatic bonds: C1:C2, C1:N11, C2:C3, C3:C9, C9:C10, C10:N11

atom  x (Å)   y (Å)   z (Å)
C1    -0.654  1.525   1.826
C2    -0.144  0.355   1.282
C3    0.210   0.346   -0.064
C4    0.713   -0.905  -0.720
C5    -0.344  -2.036  -0.835
O6    0.090   -2.997  0.109
O7    1.510   -2.899  -0.056
O8    1.711   -1.481  0.123
C9    0.042   1.515   -0.793
C10   -0.485  2.633   -0.154
N11   -0.833  2.655   1.133
H12   -0.934  1.562   2.870
H13   -0.014  -0.527  1.893
H14   1.133   -0.687  -1.703
H15   -1.339  -1.720  -0.534
H16   -0.349  -2.457  -1.840
H17   0.315   1.563   -1.838
H18   -0.629  3.556   -0.702

**OC/C=C/C=N\F**

Bonds of each atom but hydrogen, with their lengths:
O1: C2 1.408, H8 0.959
C2: O1 1.408, C3 1.495, H9 1.095, H10 1.090
C3: C2 1.495, C4 1.338, H11 1.086
C4: C3 1.338, C5 1.449, H12 1.078
C5: C4 1.449, N6 1.279, H13 1.085
N6: C5 1.279, F7 1.412
F7: N6 1.412

Double bonds: C3=C4, C5=N6

atom  x (Å)   y (Å)   z (Å)
O1    1.615   -1.060  1.312
C2    0.233   -1.329  1.306
C3    -0.555  -0.475  0.365
C4    -0.038  0.517   -0.370
C5    -0.881  1.295   -1.255
N6    -0.553  2.268   -2.018
F7    0.831   2.516   -1.891
H8    1.982   -1.335  0.470
H9    0.032   -2.383  1.086
H10   -0.115  -1.153  2.324
H11   -1.616  -0.697  0.300
H12   1.008   0.769   -0.305
H13   -1.940  1.068   -1.324